## Computed bonds broken and formed (gas phase, 298.15 K, bond dissociation enthalpies in kJ/mol, machine-learned potential, ±2 kJ/mol)

C#CC(CCO)C(=O)NCC=C + N -> C#CC(N)C(=O)NCC=C + CCO
Broken: C-C in C#CC(CCO)C(=O)NCC=C 327.3, N-H in N 448.6
Formed: C-N in C#CC(N)C(=O)NCC=C 296.7, C-H in CCO 426.3
ΔH = 775.9 - 723.0 = 52.9 kJ/mol